Calculated enthalpies of isomers of C5H10OS (gas phase, 298.15 K, machine-learned potential, ±1.4 kJ/mol):

| isomer | ΔH relative to the lowest isomer listed (kJ/mol) |
| --- | --- |
| C[C@@H]1OCCCS1 | 0 |
| C1CCOSCC1 | 61 |
| COCCC(C)=S | 74 |